**Electron affinities of radicals, computed (gas phase, 298.15 K, machine-learned potential, ±1.9 kJ/mol)**

radical	anion	electron affinity (kJ/mol)
CC(C)(F)[CH]C(=O)O	CC(C)(F)[CH-]C(=O)O	198
CC(C)(F)CC([O])=O	CC(C)(F)CC(=O)[O-]	355
CC(C)(F)[CH]C(N)=O	CC(C)(F)[CH-]C(N)=O	174
CC(C)(F)CC([NH])=O	CC(C)(F)CC([NH-])=O	298
CC(C)(F)CC[NH]	CC(C)(F)CC[NH-]	102
CC(C)(F)CC[O]	CC(C)(F)CC[O-]	209